**Calculated isomers (gas phase, 298.15 K, ±1.1 kJ/mol)**

C10H12N2O2:

isomer	relative enthalpy (kJ/mol)
NC[C@H]1C[C@H]1c1ccc([N+](=O)[O-])cc1	3
NC[C@H]1C[C@@H]1c1ccc([N+](=O)[O-])cc1	0

C12H22N6O2:

isomer	relative enthalpy (kJ/mol)
CNc1nc(C)c(N[C@H]2CCCCO2)n1[C@@H](N)/C=N\O	8
CNc1nc(C)c(N[C@H]2CCCCO2)n1[C@@H](N)/C=N/O	3
CNc1nc(C)c(N[C@H]2CCCCO2)n1[C@H](N)/C=N/O	1
CNc1nc(C)c(N[C@H]2CCCCO2)n1[C@H](N)/C=N\O	0

C8H11ClO:

isomer	relative enthalpy (kJ/mol)
Cl[C@H]1CCC=C[C@H]1[C@H]1CO1	5
Cl[C@H]1CCC=C[C@H]1[C@@H]1CO1	4
Cl[C@H]1CCC=C[C@@H]1[C@H]1CO1	2
Cl[C@H]1CCC=C[C@@H]1[C@@H]1CO1	0

C11H14FN3OS2:

isomer	relative enthalpy (kJ/mol)
O=C(Nc1csnn1)[C@H]1C[C@H](F)[C@H]2CCS[C@@H]2C1	21
O=C(Nc1csnn1)[C@H]1C[C@H](F)[C@H]2CCS[C@H]2C1	15
O=C(Nc1csnn1)[C@H]1C[C@H](F)[C@@H]2CCS[C@@H]2C1	4
O=C(Nc1csnn1)[C@H]1C[C@H](F)[C@@H]2CCS[C@H]2C1	0